Bond dissociation enthalpies (calculated, isolated molecules, 298.15 K, machine-learned potential, ±0.6 kcal/mol)

**C=CC(N)OC(=O)CC(F)F**

| bond | radicals formed | bond dissociation enthalpy (kcal/mol) |
| --- | --- | --- |
| C-F | C=CC(N)OC(=O)C[CH]F + fluorine atom, [F] | 121.5 |
| C-H | [CH]=CC(N)OC(=O)CC(F)F + hydrogen atom, [H] | 112.2 |
| C-H | C=[C]C(N)OC(=O)CC(F)F + hydrogen atom, [H] | 111.1 |
| N-H | C=CC([NH])OC(=O)CC(F)F + hydrogen atom, [H] | 105.4 |
| C-H | C=CC(N)OC(=O)C[C](F)F + hydrogen atom, [H] | 103.2 |
| C-O | C=CC(N)[O] + O=[C]CC(F)F | 102.9 |
| C-C | vinyl radical, [CH]=C + N[CH]OC(=O)CC(F)F | 99.9 |
| C-H | C=CC(N)OC(=O)[CH]C(F)F + hydrogen atom, [H] | 99.2 |
| C-C | C=CC(N)O[C]=O + [CH2]C(F)F | 92.9 |
| C-C | [CH2]C(=O)OC(N)C=C + F[CH]F | 92.2 |
| C-H | C=C[C](N)OC(=O)CC(F)F + hydrogen atom, [H] | 84.6 |
| C-N | C=C[CH]OC(=O)CC(F)F + amino radical, [NH2] | 77.8 |
| C-O | C=C[CH]N + [O]C(=O)CC(F)F | 76.4 |

**C=CC(NC(C)=O)OC(=O)CC#CC**

| bond | radicals formed | bond dissociation enthalpy (kcal/mol) |
| --- | --- | --- |
| C-C | [C]#CCC(=O)OC(C=C)NC(C)=O + methyl radical, [CH3] | 126.2 |
| C-C | [CH2]C(=O)OC(C=C)NC(C)=O + [C]#CC | 117.7 |
| C-H | [CH]=CC(NC(C)=O)OC(=O)CC#CC + hydrogen atom, [H] | 110.8 |
| C-H | C=[C]C(NC(C)=O)OC(=O)CC#CC + hydrogen atom, [H] | 109.9 |
| N-H | C=CC([N]C(C)=O)OC(=O)CC#CC + hydrogen atom, [H] | 108.8 |
| C-O | C=CC([O])NC(C)=O + CC#CC[C]=O | 98.9 |
| C-H | [CH2]C(=O)NC(C=C)OC(=O)CC#CC + hydrogen atom, [H] | 98.6 |
| C-C | vinyl radical, [CH]=C + CC#CCC(=O)O[CH]NC(C)=O | 96.9 |
| C-N | C=CC([NH])OC(=O)CC#CC + acetyl radical, C[C]=O | 96.7 |
| C-H | [CH2]C#CCC(=O)OC(C=C)NC(C)=O + hydrogen atom, [H] | 91.2 |
| C-C | C=CC(N[C]=O)OC(=O)CC#CC + methyl radical, [CH3] | 89.0 |
| C-H | C=C[C](NC(C)=O)OC(=O)CC#CC + hydrogen atom, [H] | 85.8 |
| C-H | C=CC(NC(C)=O)OC(=O)[CH]C#CC + hydrogen atom, [H] | 84.5 |
| C-N | C=C[CH]OC(=O)CC#CC + CC([NH])=O | 81.7 |
| C-C | C=CC(NC(C)=O)O[C]=O + [CH2]C#CC | 78.8 |
| C-O | C=C[CH]NC(C)=O + CC#CCC([O])=O | 70.7 |

**C=CC(NC(C)=O)OC(=O)Cc1ccco1**

| bond | radicals formed | bond dissociation enthalpy (kcal/mol) |
| --- | --- | --- |
| C-H | C=CC(NC(C)=O)OC(=O)Cc1[c]cco1 + hydrogen atom, [H] | 120.3 |
| C-H | C=CC(NC(C)=O)OC(=O)Cc1cc[c]o1 + hydrogen atom, [H] | 120.2 |
| C-H | C=CC(NC(C)=O)OC(=O)Cc1c[c]co1 + hydrogen atom, [H] | 120.0 |
| C-H | [CH]=CC(NC(C)=O)OC(=O)Cc1ccco1 + hydrogen atom, [H] | 111.9 |
| C-H | C=[C]C(NC(C)=O)OC(=O)Cc1ccco1 + hydrogen atom, [H] | 109.4 |
| N-H | C=CC([N]C(C)=O)OC(=O)Cc1ccco1 + hydrogen atom, [H] | 109.4 |
| C-C | [CH2]C(=O)OC(C=C)NC(C)=O + [c]1ccco1 | 106.4 |
| C-O | C=CC([O])NC(C)=O + O=[C]Cc1ccco1 | 99.8 |
| C-H | [CH2]C(=O)NC(C=C)OC(=O)Cc1ccco1 + hydrogen atom, [H] | 97.9 |
| C-C | vinyl radical, [CH]=C + CC(=O)N[CH]OC(=O)Cc1ccco1 | 97.6 |
| C-N | C=CC([NH])OC(=O)Cc1ccco1 + acetyl radical, C[C]=O | 96.6 |
| C-C | C=CC(N[C]=O)OC(=O)Cc1ccco1 + methyl radical, [CH3] | 88.4 |
| C-H | C=C[C](NC(C)=O)OC(=O)Cc1ccco1 + hydrogen atom, [H] | 84.2 |
| C-N | C=C[CH]OC(=O)Cc1ccco1 + CC([NH])=O | 81.9 |
| C-H | C=CC(NC(C)=O)OC(=O)[CH]c1ccco1 + hydrogen atom, [H] | 79.7 |
| C-C | C=CC(NC(C)=O)O[C]=O + [CH2]c1ccco1 | 75.8 |
| C-O | C=C[CH]NC(C)=O + [O]C(=O)Cc1ccco1 | 71.2 |